Electron affinities of radicals, computed (isolated molecules, 298.15 K, ±2 kJ/mol):

{"radical": "[NH]Nc1cccc(S)c1", "anion": "[NH-]Nc1cccc(S)c1", "electron_affinity_kj_per_mol": 73.3}
{"radical": "N[N]c1cccc(S)c1", "anion": "N[N-]c1cccc(S)c1", "electron_affinity_kj_per_mol": 135.9}
{"radical": "NNc1cccc([S])c1", "anion": "NNc1cccc([S-])c1", "electron_affinity_kj_per_mol": 231.5}